Bond lengths and angles, calculated (isolated molecules, atoms numbered as in the SMILES, hydrogens last)

NN[C@H]1C[C@]2(N)[C@H](CC[C@@]2(Br)C(N)=O)N[C@]1(Cl)B(O)O:

bond: length (Å)
N1-N2: 1.433
N2-C3: 1.458
C3-C4: 1.532
C4-C5: 1.522
C5-N6: 1.464
C5-C7: 1.526
C7-C8: 1.519
C8-C9: 1.546
C9-C10: 1.541
C10-Br11: 1.978
C10-C12: 1.530
C12-N13: 1.368
C12=O14: 1.211
C7-N15: 1.451
N15-C16: 1.411
C16-Cl17: 1.915
C16-B18: 1.588
B18-O19: 1.364
B18-O20: 1.360
C16-C3: 1.533
C10-C5: 1.551

angle: value (degrees)
N1-N2-C3: 108.5
N2-C3-C4: 108.4
N2-C3-C16: 112.8
C4-C3-C16: 113.1
C3-C4-C5: 110.3
C4-C5-N6: 113.8
C4-C5-C7: 107.8
C4-C5-C10: 121.3
N6-C5-C7: 108.6
N6-C5-C10: 103.6
C7-C5-C10: 100.5
C5-C7-C8: 104.7
C5-C7-N15: 109.0
C8-C7-N15: 116.5

NN[C@H]1C[C@]2(N)[C@@H](CC[C@@]2(Br)C(N)=O)N[C@@]1(Cl)B(O)O:

bond: length (Å)
N1-N2: 1.425
N2-C3: 1.464
C3-C4: 1.524
C4-C5: 1.539
C5-N6: 1.462
C5-C7: 1.562
C7-C8: 1.536
C8-C9: 1.528
C9-C10: 1.520
C10-Br11: 1.975
C10-C12: 1.528
C12-N13: 1.371
C12=O14: 1.210
C7-N15: 1.442
N15-C16: 1.369
C16-Cl17: 2.001
C16-B18: 1.597
B18-O19: 1.348
B18-O20: 1.361
C16-C3: 1.527
C10-C5: 1.559

angle: value (degrees)
N1-N2-C3: 114.3
N2-C3-C4: 114.1
N2-C3-C16: 109.8
C4-C3-C16: 107.7
C3-C4-C5: 107.4
C4-C5-N6: 113.1
C4-C5-C7: 110.8
C4-C5-C10: 117.7
N6-C5-C7: 106.5
N6-C5-C10: 104.4
C7-C5-C10: 103.3
C5-C7-C8: 106.8
C5-C7-N15: 109.0
C8-C7-N15: 111.5